Computed vibrations (gas phase, harmonic)

C#C[C@@H]1CC[C@@H](C(C)(C)C)[C@@H](Br)C1, C12H19Br:

Frequencies (harmonic, cm-1): 58, 75, 108, 121, 134, 194, 220, 228, 261, 270, 276, 303, 328, 348, 352, 382, 438, 440, 459, 500, 538, 542, 582, 644, 648, 671, 765, 810, 858, 895, 940, 948, 954, 961, 970, 990, 1032, 1046, 1061, 1067, 1085, 1105, 1131, 1190, 1198, 1228, 1252, 1268, 1275, 1284, 1306, 1329, 1338, 1350, 1371, 1376, 1398, 1401, 1403, 1409, 1432, 1480, 1485, 1491, 1496, 1498, 1502, 1514, 1518, 1528, 2171, 2959, 3021, 3026, 3027, 3028, 3038, 3046, 3046, 3089, 3094, 3095, 3102, 3104, 3105, 3109, 3111, 3133, 3142, 3465
Zero-point energy: 742 kJ/mol
Entropy at 298.15 K (vibrations below 60 cm^-1 counted as 60): 491.7 J/(mol K)
Rotational constants (GHz): 0.810, 0.441, 0.333

C#C[C@@H]1CC[C@@H](C(C)(C)C)[C@H](Br)C1, C12H19Br:

Frequencies (harmonic, cm-1): 49, 72, 99, 120, 148, 176, 216, 234, 261, 276, 282, 303, 320, 343, 355, 390, 419, 439, 447, 467, 518, 538, 569, 650, 650, 706, 767, 809, 866, 897, 946, 948, 952, 960, 973, 990, 1038, 1051, 1057, 1077, 1105, 1109, 1134, 1158, 1194, 1219, 1252, 1268, 1273, 1284, 1307, 1323, 1340, 1344, 1365, 1369, 1394, 1401, 1404, 1407, 1432, 1484, 1488, 1491, 1497, 1500, 1505, 1512, 1523, 1532, 2172, 3004, 3015, 3019, 3026, 3028, 3033, 3037, 3049, 3090, 3091, 3093, 3095, 3104, 3112, 3115, 3116, 3123, 3167, 3463
Zero-point energy: 741 kJ/mol
Entropy at 298.15 K (vibrations below 60 cm^-1 counted as 60): 494.3 J/(mol K)
Rotational constants (GHz): 0.735, 0.436, 0.297

C#C[C@@H]1CC[C@H](C(C)(C)C)[C@H](Br)C1, C12H19Br:

Frequencies (harmonic, cm-1): 17, 55, 96, 120, 144, 163, 217, 228, 245, 267, 277, 284, 294, 328, 352, 381, 430, 448, 471, 508, 535, 548, 577, 642, 648, 650, 760, 818, 850, 905, 931, 946, 953, 960, 972, 988, 1020, 1049, 1060, 1068, 1096, 1123, 1143, 1177, 1214, 1220, 1249, 1266, 1286, 1288, 1310, 1324, 1335, 1345, 1371, 1373, 1396, 1400, 1402, 1406, 1433, 1484, 1488, 1490, 1494, 1498, 1510, 1516, 1518, 1529, 2172, 2961, 3020, 3024, 3026, 3038, 3046, 3057, 3064, 3094, 3098, 3100, 3105, 3106, 3113, 3114, 3119, 3142, 3150, 3464
Zero-point energy: 741 kJ/mol
Entropy at 298.15 K (vibrations below 60 cm^-1 counted as 60): 497.7 J/(mol K)
Rotational constants (GHz): 0.792, 0.443, 0.338

CP(C)c1c(OC[C@@H](O)NO)cc(S(C)(=O)=O)nc1CO, C11H19N2O6PS:

Frequencies (harmonic, cm-1): 23, 31, 34, 46, 57, 58, 88, 103, 120, 126, 133, 162, 167, 178, 192, 194, 206, 221, 229, 240, 253, 267, 276, 292, 311, 334, 338, 358, 396, 417, 421, 429, 451, 496, 536, 554, 562, 578, 597, 656, 673, 683, 714, 729, 761, 779, 832, 855, 883, 893, 911, 923, 968, 974, 975, 984, 989, 1008, 1026, 1075, 1086, 1108, 1122, 1146, 1163, 1192, 1199, 1251, 1259, 1272, 1291, 1314, 1326, 1329, 1342, 1347, 1352, 1377, 1381, 1395, 1403, 1449, 1455, 1463, 1463, 1470, 1474, 1478, 1482, 1491, 1499, 1502, 1523, 1592, 1611, 3020, 3033, 3035, 3040, 3061, 3065, 3068, 3103, 3117, 3122, 3144, 3147, 3169, 3186, 3235, 3462, 3718, 3822, 3837
Zero-point energy: 824 kJ/mol
Entropy at 298.15 K (vibrations below 60 cm^-1 counted as 60): 687.9 J/(mol K)
Rotational constants (GHz): 0.326, 0.166, 0.118